Calculated positions (Å), displacements from the relaxed shape (Å), forces (eV/Å, ±0.009) and work on the way back, half of force times distance (eV), distorted molecules. Atoms in the order of the SMILES, hydrogens last

# C=C[C@@H](N/C=C/Oc1ccccc1)P(C)C

34
positions, displacements, forces, work
C 0.813 0.791 1.984 0.109 -0.054 -0.057 -14.841 6.312 12.346 1.331
C 1.591 0.375 1.249 -0.020 0.087 0.010 13.194 -8.210 -11.981 0.549
C 1.603 -1.097 0.709 0.062 0.025 -0.019 -3.154 -0.929 0.454 0.114
N 1.687 -1.295 -0.723 -0.041 -0.060 -0.013 4.398 1.327 -0.731 0.125
C 0.845 -0.609 -1.590 0.053 0.046 -0.025 -5.790 0.697 3.999 0.187
C -0.544 -0.262 -1.279 -0.113 -0.021 -0.053 9.373 -2.832 7.690 0.704
O -1.300 0.086 -2.175 0.016 -0.034 0.049 -5.795 3.813 -4.746 0.227
C -1.963 1.375 -2.026 0.035 0.083 0.010 -1.314 -3.078 -1.732 0.159
C -1.652 2.266 -1.072 -0.005 0.027 0.009 1.685 0.304 0.764 -0.003
C -2.430 3.434 -1.030 -0.026 0.028 -0.057 6.441 -2.602 4.570 0.250
C -3.459 3.560 -1.706 0.028 -0.072 0.103 -8.095 4.842 -7.979 0.699
C -3.738 2.796 -2.918 0.082 0.119 -0.149 -0.406 -2.798 3.155 0.418
C -3.118 1.516 -2.892 -0.035 0.007 -0.008 3.146 7.632 4.796 0.048
P 2.868 -2.274 1.483 0.008 -0.089 -0.028 0.776 2.576 -0.018 0.111
C 2.285 -2.104 3.157 -0.063 -0.047 -0.111 1.510 3.632 4.005 0.355
C 2.187 -3.856 1.144 0.040 -0.029 0.034 0.160 -1.027 2.092 -0.054
H -0.269 0.220 2.376 -0.094 -0.078 0.016 3.313 1.138 -1.279 0.210
H 0.792 1.801 2.428 -0.025 -0.056 0.027 0.281 -0.505 -0.357 -0.006
H 2.539 0.825 0.839 0.059 -0.033 -0.088 -1.133 0.349 0.780 0.074
H 0.520 -1.502 0.934 -0.047 0.053 -0.045 1.760 0.431 0.130 0.033
H 2.730 -1.030 -1.020 0.049 0.035 -0.025 -2.718 -0.959 0.689 0.092
H 1.094 -0.673 -2.560 0.011 -0.056 0.046 0.960 -0.004 -3.386 0.072
H -0.765 -0.206 -0.048 0.058 0.015 0.171 -0.099 -0.011 -3.507 0.303
H -0.786 2.171 -0.377 0.006 0.093 0.063 -0.782 -0.176 -0.855 0.037
H -2.096 4.088 -0.309 0.035 -0.054 -0.079 0.166 1.700 1.440 0.100
H -4.009 4.586 -1.740 0.057 0.047 -0.021 0.772 -1.854 0.632 0.028
H -4.713 2.897 -3.422 -0.053 0.054 0.006 0.864 0.262 -0.045 0.016
H -3.414 0.873 -3.503 -0.086 0.117 0.115 -1.923 -5.800 -5.045 0.547
H 2.618 -0.849 3.675 0.031 0.221 0.017 -0.881 -3.752 -1.751 0.443
H 1.243 -2.180 3.475 -0.036 0.061 0.082 -0.177 -0.098 -0.749 0.031
H 2.843 -2.760 3.855 -0.060 0.037 0.010 -0.105 0.244 -0.487 -0.005
H 1.175 -3.762 1.546 0.060 0.149 0.092 -0.018 -1.047 -0.216 0.088
H 2.230 -3.977 0.127 0.053 0.001 0.094 -0.375 -0.515 -2.529 0.129
H 2.864 -4.654 1.585 0.120 -0.048 0.000 -1.190 0.938 -0.151 0.094

Sum of the work: 7.507 eV. Energy above the relaxed shape: 7.471 eV

# CP(C)[C@@H]1C[C@H]1/C=C\S

22
positions, displacements, forces, work
C -1.626 0.833 -1.331 0.083 -0.068 0.002 -3.261 3.602 -0.936 0.259
P -0.652 1.705 0.024 0.018 0.090 0.022 2.238 -2.213 -1.690 0.098
C -1.801 2.236 1.268 0.183 0.255 0.036 -7.331 -3.802 -6.712 1.276
C -0.012 0.090 0.709 0.005 0.009 -0.004 -0.523 -0.745 -0.100 0.004
C 1.154 0.173 1.677 -0.062 0.035 0.104 0.634 -0.159 -2.761 0.166
C 1.371 -0.406 0.189 0.052 0.023 0.002 -1.734 0.260 1.400 0.041
C 1.560 -1.833 -0.167 0.055 0.045 -0.177 -0.855 -0.627 7.097 0.666
C 1.845 -2.487 -1.268 0.018 0.014 -0.140 -0.664 -2.550 8.602 0.626
S 1.990 -1.965 -2.665 -0.093 -0.158 0.053 0.415 6.339 -10.138 0.789
H -1.195 0.484 -2.288 -0.124 0.020 -0.187 0.601 0.352 0.895 0.117
H -2.459 0.104 -1.080 -0.076 -0.026 -0.125 1.012 0.889 0.265 0.067
H -2.220 1.920 -1.703 0.081 0.230 0.093 1.046 -3.089 0.591 0.285
H -2.653 2.893 0.845 -0.063 0.077 -0.038 1.989 -0.105 1.089 0.087
H -2.602 1.187 1.189 0.029 0.068 -0.209 2.016 2.435 0.880 -0.020
H -1.511 2.266 2.192 0.014 -0.002 0.015 1.680 0.798 5.136 -0.049
H -0.765 -0.827 0.738 -0.030 -0.134 -0.223 1.450 2.139 0.524 0.223
H 1.710 1.148 1.819 0.047 0.042 0.068 -1.067 -1.327 0.068 0.051
H 1.180 -0.594 2.395 -0.100 -0.035 -0.001 0.323 -0.489 1.071 0.008
H 1.812 0.324 -0.413 0.008 0.112 0.125 0.900 0.881 -1.033 0.012
H 1.438 -2.560 1.176 0.082 -0.062 0.289 0.457 1.617 -4.098 0.624
H 2.147 -3.482 -1.160 0.190 0.093 -0.024 0.024 -1.579 0.186 0.073
H 1.624 -0.521 -2.469 0.012 0.062 -0.008 0.648 -2.626 -0.338 0.076

Sum of the work: 5.479 eV. Energy above the relaxed shape: 6.095 eV

# CC(=O)/C=C/CBr

14
positions, displacements, forces, work
C 1.230 1.629 0.445 -0.112 -0.028 -0.056 8.992 0.709 1.638 0.559
C -0.058 1.810 -0.036 0.057 0.165 -0.147 -0.132 -12.359 0.956 1.094
O -0.822 2.610 -0.058 -0.070 -0.065 -0.068 -6.072 13.063 -0.535 0.194
C -0.848 0.547 -0.149 -0.068 0.198 0.004 4.170 -7.919 -0.248 0.926
C -0.116 -0.750 0.053 0.070 0.092 0.076 -6.114 0.976 -2.774 0.275
C -0.978 -2.266 -0.400 -0.094 -0.142 -0.120 11.646 0.080 5.771 0.899
Br 0.072 -3.073 -1.857 0.094 -0.014 -0.093 -0.879 0.308 0.966 0.088
H 2.084 1.230 -0.345 0.138 0.068 -0.087 -2.647 -0.014 1.909 0.266
H 1.587 1.275 1.627 0.098 0.150 0.187 -1.858 0.583 -3.643 0.388
H 1.640 2.622 0.410 -0.024 -0.065 -0.203 0.336 1.056 0.623 0.102
H -1.892 0.453 -0.495 -0.076 0.027 -0.033 0.751 0.574 0.274 0.025
H 0.874 -0.986 0.322 0.022 -0.075 0.045 1.058 0.395 0.321 -0.004
H -1.824 -1.978 -0.586 0.096 0.003 -0.018 -9.144 2.502 -2.783 0.410
H -0.915 -2.774 0.649 -0.098 0.036 0.090 -0.107 0.047 -2.475 0.105

Sum of the work: 5.328 eV. Energy above the relaxed shape: 5.681 eV

# C=C([SiH3])CO/C=C/P(C)C

25
positions, displacements, forces, work
C 3.875 -0.931 -0.156 -0.024 -0.183 0.037 3.795 6.745 -2.085 0.701
C 2.689 -1.313 0.042 -0.028 0.011 -0.007 -3.628 -1.934 0.787 -0.037
Si 2.593 -3.040 0.449 0.002 0.106 0.008 -1.367 -3.319 -1.218 0.182
C 1.435 -0.530 -0.040 -0.028 -0.026 -0.082 0.780 -10.810 13.048 0.405
O 0.460 -1.226 -0.426 0.006 0.039 0.187 -5.370 -6.336 -5.281 0.633
C -0.785 -0.732 -0.607 -0.013 -0.027 0.074 0.692 -4.679 -2.728 0.042
C -1.052 0.447 -0.246 0.105 -0.047 -0.024 -5.760 2.801 -0.310 0.365
P -2.865 0.923 -0.369 0.007 -0.083 0.088 1.413 2.436 -1.268 0.152
C -2.682 2.751 -1.163 -0.083 0.079 0.023 4.419 -0.978 0.213 0.220
C -3.153 1.534 1.304 0.127 0.002 0.047 -7.303 -1.692 -4.732 0.577
H 4.056 0.153 -0.502 0.077 -0.152 -0.063 -0.961 -0.818 0.344 -0.014
H 4.892 -1.149 -0.055 0.069 0.159 0.091 0.909 -2.427 0.532 0.137
H 1.888 -4.002 -0.649 -0.101 -0.097 0.020 0.789 1.283 1.139 0.091
H 3.938 -3.488 0.590 -0.021 0.159 -0.095 1.010 -0.345 -0.004 0.038
H 1.953 -3.368 1.688 0.186 -0.028 0.037 -0.617 0.015 0.818 0.042
H 1.549 0.238 -0.378 -0.059 -0.211 0.098 2.075 15.666 -7.134 2.064
H 0.963 -0.395 1.129 -0.172 -0.099 0.062 2.469 0.895 -1.504 0.303
H -1.508 -1.406 -1.255 -0.044 -0.041 -0.072 1.757 1.166 1.850 0.129
H -0.424 1.075 0.209 0.036 -0.082 -0.070 2.416 2.250 1.668 0.107
H -2.260 2.653 -2.202 -0.056 0.085 -0.007 -0.165 -0.263 0.896 0.010
H -3.521 3.346 -1.338 0.030 0.145 -0.094 -1.744 0.649 0.487 0.002
H -1.817 3.404 -0.589 0.086 0.138 0.001 -2.280 -1.620 -1.104 0.210
H -3.510 0.708 1.804 -0.150 0.054 -0.093 -0.128 -1.439 2.110 0.127
H -2.656 2.247 1.683 -0.134 0.044 0.016 4.582 4.445 3.170 0.184
H -4.210 2.175 1.123 0.031 0.130 -0.134 2.216 -1.693 0.307 0.096

Sum of the work: 6.766 eV. Energy above the relaxed shape: 6.549 eV